## Bond dissociation enthalpies of NCCC(CN)CC=O (computed, isolated molecules, 298.15 K, some bonds left out, machine-learned potential, ±2 kJ/mol)

bond	radicals formed	bond dissociation enthalpy (kJ/mol)
N-H	[NH]CC(CC=O)CCN + [H] (hydrogen atom)	416.3
N-H	[NH]CCC(CN)CC=O + [H] (hydrogen atom)	415.6
C-H	NC[CH]C(CN)CC=O + [H] (hydrogen atom)	415.3
C-H	NCC[C](CN)CC=O + [H] (hydrogen atom)	401.7
C-H	N[CH]C(CC=O)CCN + [H] (hydrogen atom)	384.8
C-H	N[CH]CC(CN)CC=O + [H] (hydrogen atom)	383.3
C-H	NCCC([CH]C=O)CN + [H] (hydrogen atom)	377.9
C-H	NCCC(CN)C[C]=O + [H] (hydrogen atom)	372.9
C-C	[CH2]CN + NC[CH]CC=O	369.5
C-N	[CH2]C(CC=O)CCN + [NH2] (amino radical)	356.2
C-N	[NH2] (amino radical) + [CH2]CC(CN)CC=O	353.0
C-C	[CH2]C(CN)CCN + [CH]=O (formyl radical)	350.0
C-C	NC[CH]CCN + [CH2]C=O	340.2
C-C	NCC[CH]CC=O + [CH2]N	333.3